Computed conformers (isolated molecules, atoms numbered as in the SMILES, hydrogens last, ±0.1 kcal/mol):

O=S(=O)(N[C@H]1CCC[C@@H](Br)C1)c1ccccc1

conformer	shape	energy above the lowest (kcal/mol)
1	O1-S2-N4-C5 -162°; S2-N4-C5-C6 89°; O1-S2-C12-C13 -42°; N4 on C5 equatorial; Br10 on C9 equatorial	0.00
2	O1-S2-N4-C5 30°; S2-N4-C5-C6 149°; O1-S2-C12-C13 -7°; N4 on C5 equatorial; Br10 on C9 equatorial	0.21
3	O1-S2-N4-C5 -152°; S2-N4-C5-C6 166°; O1-S2-C12-C13 -51°; N4 on C5 equatorial; Br10 on C9 equatorial	0.22
4	O1-S2-N4-C5 20°; S2-N4-C5-C6 71°; O1-S2-C12-C13 -175°; N4 on C5 equatorial; Br10 on C9 equatorial	0.42

O=S(=O)(N[C@H]1CCC[C@@H](NO)C1)c1ccccn1

conformer	shape	energy above the lowest (kcal/mol)
1	O1-S2-N4-C5 -42°; S2-N4-C5-C6 130°; C8-C9-N10-O11 -166°; C9-N10-O11-H29 -104°; O1-S2-C13-C14 -23°; N4 on C5 axial; N10 on C9 axial; hydrogen bond O11-H···N18 1.94 Å	0.00
2	O1-S2-N4-C5 177°; S2-N4-C5-C6 97°; C8-C9-N10-O11 178°; C9-N10-O11-H29 126°; O1-S2-C13-C14 106°; N4 on C5 equatorial; N10 on C9 equatorial	6.27
3	O1-S2-N4-C5 -36°; S2-N4-C5-C6 162°; C8-C9-N10-O11 -56°; C9-N10-O11-H29 -124°; O1-S2-C13-C14 -20°; N4 on C5 equatorial; N10 on C9 equatorial	6.69
4	O1-S2-N4-C5 -177°; S2-N4-C5-C6 140°; C8-C9-N10-O11 71°; C9-N10-O11-H29 -126°; O1-S2-C13-C14 -104°; N4 on C5 equatorial; N10 on C9 equatorial	6.78
5	O1-S2-N4-C5 -20°; S2-N4-C5-C6 90°; C8-C9-N10-O11 -55°; C9-N10-O11-H29 -125°; O1-S2-C13-C14 -119°; N4 on C5 equatorial; N10 on C9 equatorial	7.70

O=S(=O)(NC1CCCC1)[C@]12CC[C@H]3CCC[C@H]3C[C@H]1CCOC2

conformer	shape	energy above the lowest (kcal/mol)
1	O1-S2-N4-C5 16°; S2-N4-C5-C6 -86°; O1-S2-C10-C11 174°; S2 on C10 axial; C11 on C10 equatorial; C18 on C19 axial	0.00
2	O1-S2-N4-C5 -57°; S2-N4-C5-C6 -74°; O1-S2-C10-C11 70°; S2 on C10 axial; C11 on C10 equatorial; C18 on C19 axial; hydrogen bond N4-H···O22 2.17 Å	0.28
3	O1-S2-N4-C5 -135°; S2-N4-C5-C6 -160°; O1-S2-C10-C11 -51°; S2 on C10 axial; C11 on C10 equatorial; C18 on C19 axial	1.15
4	O1-S2-N4-C5 144°; S2-N4-C5-C6 160°; O1-S2-C10-C11 45°; S2 on C10 axial; C11 on C10 equatorial; C18 on C19 axial	2.20
5	O1-S2-N4-C5 -4°; S2-N4-C5-C6 -164°; O1-S2-C10-C11 56°; S2 on C10 axial; C11 on C10 equatorial; C18 on C19 axial	2.98

O=S(=O)(NC1CCCC1)[C@]12CC[C@H]3CCC[C@@H]3C[C@H]1CCOC2

conformer	shape	energy above the lowest (kcal/mol)
1	O1-S2-N4-C5 139°; S2-N4-C5-C6 161°; O1-S2-C10-C11 47°; S2 on C10 equatorial; C11 on C10 axial; C18 on C19 equatorial	0.00
2	O1-S2-N4-C5 135°; S2-N4-C5-C6 -80°; O1-S2-C10-C11 59°; S2 on C10 equatorial; C11 on C10 axial; C18 on C19 equatorial	0.66
3	O1-S2-N4-C5 -135°; S2-N4-C5-C6 -166°; O1-S2-C10-C11 74°; S2 on C10 equatorial; C11 on C10 axial; C18 on C19 equatorial	0.93
4	O1-S2-N4-C5 120°; S2-N4-C5-C6 82°; O1-S2-C10-C11 48°; S2 on C10 equatorial; C11 on C10 axial; C18 on C19 equatorial	1.33
5	O1-S2-N4-C5 -17°; S2-N4-C5-C6 -161°; O1-S2-C10-C11 -60°	1.71

O=S(=O)(NC1CCCC1)[C@]12CC[C@H]3CCC[C@@H]3C[C@@H]1CCOC2

conformer	shape	energy above the lowest (kcal/mol)
1	O1-S2-N4-C5 147°; S2-N4-C5-C6 162°; O1-S2-C10-C11 42°; S2 on C10 axial; C11 on C10 equatorial; C18 on C19 equatorial	0.00
2	O1-S2-N4-C5 146°; S2-N4-C5-C6 162°; O1-S2-C10-C11 42°; S2 on C10 axial; C11 on C10 equatorial; C18 on C19 equatorial	0.00
3	O1-S2-N4-C5 -59°; S2-N4-C5-C6 -161°; O1-S2-C10-C11 72°; S2 on C10 axial; C11 on C10 equatorial; C18 on C19 equatorial; hydrogen bond N4-H···O22 2.04 Å	0.09
4	O1-S2-N4-C5 -14°; S2-N4-C5-C6 86°; O1-S2-C10-C11 -71°; S2 on C10 axial; C11 on C10 equatorial; C18 on C19 equatorial	0.19

O=S(=O)(NC1CCCC1)[C@]12CC[C@@H]3CCC[C@H]3C[C@H]1CCOC2

conformer	shape	energy above the lowest (kcal/mol)
1	O1-S2-N4-C5 -148°; S2-N4-C5-C6 -156°; O1-S2-C10-C11 67°; S2 on C10 axial; C11 on C10 equatorial; C18 on C19 axial	0.00
2	O1-S2-N4-C5 81°; S2-N4-C5-C6 -71°; O1-S2-C10-C11 -60°; S2 on C10 axial; C11 on C10 equatorial; C18 on C19 axial; hydrogen bond N4-H···O22 2.25 Å	0.57
3	O1-S2-N4-C5 -11°; S2-N4-C5-C6 83°; O1-S2-C10-C11 60°	0.98
4	O1-S2-N4-C5 -46°; S2-N4-C5-C6 172°; O1-S2-C10-C11 71°; S2 on C10 axial; C11 on C10 equatorial; C18 on C19 axial; hydrogen bond N4-H···O22 2.26 Å	0.99
5	O1-S2-N4-C5 -140°; S2-N4-C5-C6 80°; O1-S2-C10-C11 -168°	1.83